Computed isomers (gas phase, 298.15 K)

C10H17F2NOS (±0.7 kcal/mol)

isomer                                       ΔH relative to the lowest isomer listed (kcal/mol)
FC(F)[C@@H]1NCO[C@@H]2CSCCCC[C@H]21          4.5
CO[C@@H]1CSC[C@@H]2C[C@@H](C(F)F)CN[C@@H]21  0.0

C8H14O4 (±0.2 kcal/mol)

isomer                         ΔH relative to the lowest isomer listed (kcal/mol)
COC(=O)[C@@H]1CCC[C@H](OC)O1   1.5
COC(=O)[C@@H]1CCC[C@@H](OC)O1  0.0

C4H11BClN (±0.3 kcal/mol)

isomer      ΔH relative to the lowest isomer listed (kcal/mol)
CN(C)CBCCl  39.6
CN(C)BCCCl  0.0